**Calculated isomers of C13H15NO2 (gas phase, 298.15 K, ±3 kJ/mol)**

| isomer | ΔH relative to the lowest isomer listed (kJ/mol) |
| --- | --- |
| C=C/C=C(\Oc1ccccc1)C(=O)N(C)C | 216.4 |
| Nc1ccc(C(=O)CC(=O)C2CCC2)cc1 | 150.5 |
| C=C(C)C(=O)CCC(=O)c1ccc(N)cc1 | 112.8 |
| O=C[C@@H]1CCN(Cc2ccccc2)C(=O)C1 | 78.0 |
| CC(=O)[C@@H]1CC(=O)N(Cc2ccccc2)C1 | 49.4 |
| O=CN1CC[C@@H](Cc2ccccc2)CC1=O | 22.2 |
| CC(=O)N1CC[C@@H](c2ccccc2)CC1=O | 14.7 |
| CC(=O)N1C[C@@H](Cc2ccccc2)CC1=O | 0.0 |